**Isomers, calculated (gas phase, 298.15 K, ±0.012 eV)**

C10H10N6O5S:

isomer,relative enthalpy (eV)
Cc1conc1/N=C(/[C@H]1Oc2nnncc2[C@@H]1O)S(N)(=O)=O,0.176
Cc1conc1/N=C(/[C@H]1Oc2nnncc2[C@H]1O)S(N)(=O)=O,0.134
Cc1conc1/N=C(\[C@H]1Oc2nnncc2[C@@H]1O)S(N)(=O)=O,0.041
Cc1conc1/N=C(\[C@H]1Oc2nnncc2[C@H]1O)S(N)(=O)=O,0.000

C10H14O3S:

isomer,relative enthalpy (eV)
C[S@](=O)C[C@H](CO)Oc1ccccc1,0.017
C[S@](=O)C[C@@H](CO)Oc1ccccc1,0.000